# Calculated conformers (isolated molecules, atoms numbered as in the SMILES, hydrogens last, ±0.4 kJ/mol)

## COC(=O)[C@@H]1CCCC[C@@H](OC(=O)[C@@H]2C[C@@H](C)S[C@H]2NC(C)=O)C1

conformer: shape | energy above the lowest (kJ/mol)
- 1: C1-O2-C3-O4 -1°; O2-C3-C5-C6 -57°; C9-C10-O11-C12 -81°; C10-O11-C12-O13 0°; O11-C12-C14-C15 161° | 0.00
- 2: C1-O2-C3-O4 -1°; O2-C3-C5-C6 -72°; C9-C10-O11-C12 -79°; C10-O11-C12-O13 -1°; O11-C12-C14-C15 -51° | 1.16
- 3: C1-O2-C3-O4 0°; O2-C3-C5-C6 158°; C9-C10-O11-C12 -148°; C10-O11-C12-O13 2°; O11-C12-C14-C15 -144° | 4.11
- 4: C1-O2-C3-O4 -1°; O2-C3-C5-C6 -63°; C9-C10-O11-C12 -86°; C10-O11-C12-O13 2°; O11-C12-C14-C15 -176° | 7.91
- 5: C1-O2-C3-O4 1°; O2-C3-C5-C6 -147°; C9-C10-O11-C12 -84°; C10-O11-C12-O13 1°; O11-C12-C14-C15 166° | 12.62

## COC(=O)[C@@H]1CCCC[C@@H](OC(=O)[C@@H]2C[C@H](C)S[C@H]2NC(C)=O)C1

- 1: C1-O2-C3-O4 6°; O2-C3-C5-C6 -164°; C9-C10-O11-C12 -162°; C10-O11-C12-O13 3°; O11-C12-C14-C15 159° | 0.00
- 2: C1-O2-C3-O4 -1°; O2-C3-C5-C6 -84°; C9-C10-O11-C12 -145°; C10-O11-C12-O13 -9°; O11-C12-C14-C15 53° | 2.05
- 3: C1-O2-C3-O4 -1°; O2-C3-C5-C6 -50°; C9-C10-O11-C12 -82°; C10-O11-C12-O13 5°; O11-C12-C14-C15 -137° | 4.40
- 4: C1-O2-C3-O4 0°; O2-C3-C5-C6 -43°; C9-C10-O11-C12 -79°; C10-O11-C12-O13 -1°; O11-C12-C14-C15 -93° | 13.44